**Isomers of C6H15NO, calculated (gas phase, 298.15 K, machine-learned potential, ±1.5 kJ/mol)**

| isomer | enthalpy above the lowest of these (kJ/mol) |
| --- | --- |
| CCC[C@@H](O)CCN | 0.0 |
| NCCCCCCO | 21.5 |
| CC[C@@H](O)CN(C)C | 44.8 |
| COCCCN(C)C | 109.8 |